## Bond lengths and angles, calculated (gas phase, atoms numbered as in the SMILES, hydrogens last)

### O=S(=O)(Nc1nnc2c(n1)CCCO2)[C@@H]1CCCOC1

{"bond": "O1=S2", "length_angstrom": 1.429}
{"bond": "S2=O3", "length_angstrom": 1.425}
{"bond": "S2-N4", "length_angstrom": 1.662}
{"bond": "N4-C5", "length_angstrom": 1.394}
{"bond": "C5:N6", "length_angstrom": 1.325}
{"bond": "N6:N7", "length_angstrom": 1.330}
{"bond": "N7:C8", "length_angstrom": 1.319}
{"bond": "C8:C9", "length_angstrom": 1.411}
{"bond": "C9:N10", "length_angstrom": 1.319}
{"bond": "C9-C11", "length_angstrom": 1.497}
{"bond": "C11-C12", "length_angstrom": 1.523}
{"bond": "C12-C13", "length_angstrom": 1.514}
{"bond": "C13-O14", "length_angstrom": 1.432}
{"bond": "S2-C15", "length_angstrom": 1.772}
{"bond": "C15-C16", "length_angstrom": 1.529}
{"bond": "C16-C17", "length_angstrom": 1.526}
{"bond": "C17-C18", "length_angstrom": 1.517}
{"bond": "C18-O19", "length_angstrom": 1.419}
{"bond": "O19-C20", "length_angstrom": 1.412}
{"bond": "N10:C5", "length_angstrom": 1.336}
{"bond": "C20-C15", "length_angstrom": 1.527}
{"bond": "O14-C8", "length_angstrom": 1.346}
{"bond": "N4-H21", "length_angstrom": 1.011}
{"bond": "C11-H22", "length_angstrom": 1.093}
{"bond": "C11-H23", "length_angstrom": 1.089}
{"bond": "C12-H24", "length_angstrom": 1.089}
{"bond": "C12-H25", "length_angstrom": 1.091}
{"bond": "C13-H26", "length_angstrom": 1.094}
{"bond": "C13-H27", "length_angstrom": 1.085}
{"bond": "C15-H28", "length_angstrom": 1.091}
{"bond": "C16-H29", "length_angstrom": 1.093}
{"bond": "C16-H30", "length_angstrom": 1.088}
{"bond": "C17-H31", "length_angstrom": 1.091}
{"bond": "C17-H32", "length_angstrom": 1.092}
{"bond": "C18-H33", "length_angstrom": 1.097}
{"bond": "C18-H34", "length_angstrom": 1.087}
{"bond": "C20-H35", "length_angstrom": 1.087}
{"bond": "C20-H36", "length_angstrom": 1.096}

{"angle": "O1-S2-O3", "value_degrees": 120.9}
{"angle": "O1-S2-N4", "value_degrees": 103.7}
{"angle": "O1-S2-C15", "value_degrees": 109.4}
{"angle": "O3-S2-N4", "value_degrees": 110.1}
{"angle": "O3-S2-C15", "value_degrees": 108.2}
{"angle": "N4-S2-C15", "value_degrees": 103.2}
{"angle": "S2-N4-C5", "value_degrees": 122.6}
{"angle": "N4-C5-N6", "value_degrees": 115.3}
{"angle": "N4-C5-N10", "value_degrees": 117.6}
{"angle": "N6-C5-N10", "value_degrees": 127.0}
{"angle": "C5-N6-N7", "value_degrees": 117.8}
{"angle": "N6-N7-C8", "value_degrees": 118.5}
{"angle": "N7-C8-C9", "value_degrees": 122.0}
{"angle": "N7-C8-O14", "value_degrees": 114.9}

### O=S(=O)(Nc1nnc2c(n1)SCC2)c1ccnc(CO)n1

{"bond": "O1=S2", "length_angstrom": 1.423}
{"bond": "S2=O3", "length_angstrom": 1.418}
{"bond": "S2-N4", "length_angstrom": 1.646}
{"bond": "N4-C5", "length_angstrom": 1.385}
{"bond": "C5:N6", "length_angstrom": 1.321}
{"bond": "N6:N7", "length_angstrom": 1.348}
{"bond": "N7:C8", "length_angstrom": 1.308}
{"bond": "C8:C9", "length_angstrom": 1.416}
{"bond": "C9:N10", "length_angstrom": 1.310}
{"bond": "C9-S11", "length_angstrom": 1.736}
{"bond": "S11-C12", "length_angstrom": 1.832}
{"bond": "C12-C13", "length_angstrom": 1.532}
{"bond": "S2-C14", "length_angstrom": 1.785}
{"bond": "C14:C15", "length_angstrom": 1.385}
{"bond": "C15:C16", "length_angstrom": 1.385}
{"bond": "C16:N17", "length_angstrom": 1.336}
{"bond": "N17:C18", "length_angstrom": 1.330}
{"bond": "C18-C19", "length_angstrom": 1.504}
{"bond": "C19-O20", "length_angstrom": 1.401}
{"bond": "C18:N21", "length_angstrom": 1.336}
{"bond": "N10:C5", "length_angstrom": 1.349}
{"bond": "N21:C14", "length_angstrom": 1.322}
{"bond": "C13-C8", "length_angstrom": 1.496}
{"bond": "N4-H22", "length_angstrom": 1.009}
{"bond": "C12-H23", "length_angstrom": 1.088}
{"bond": "C12-H24", "length_angstrom": 1.086}
{"bond": "C13-H25", "length_angstrom": 1.092}
{"bond": "C13-H26", "length_angstrom": 1.087}
{"bond": "C15-H27", "length_angstrom": 1.078}
{"bond": "C16-H28", "length_angstrom": 1.081}
{"bond": "C19-H29", "length_angstrom": 1.092}
{"bond": "C19-H30", "length_angstrom": 1.094}
{"bond": "O20-H31", "length_angstrom": 0.965}

{"angle": "O1-S2-O3", "value_degrees": 121.6}
{"angle": "O1-S2-N4", "value_degrees": 104.0}
{"angle": "O1-S2-C14", "value_degrees": 108.9}
{"angle": "O3-S2-N4", "value_degrees": 110.5}
{"angle": "O3-S2-C14", "value_degrees": 107.0}
{"angle": "N4-S2-C14", "value_degrees": 103.5}
{"angle": "S2-N4-C5", "value_degrees": 124.8}
{"angle": "N4-C5-N6", "value_degrees": 117.3}
{"angle": "N4-C5-N10", "value_degrees": 114.4}
{"angle": "N6-C5-N10", "value_degrees": 128.3}
{"angle": "C5-N6-N7", "value_degrees": 117.8}
{"angle": "N6-N7-C8", "value_degrees": 118.0}
{"angle": "N7-C8-C9", "value_degrees": 121.3}
{"angle": "N7-C8-C13", "value_degrees": 124.8}

### O=S(=O)(Nc1nnc[nH]1)[C@@H]1CCC[C@@H](/C=N/O)C1

{"bond": "O1=S2", "length_angstrom": 1.432}
{"bond": "S2=O3", "length_angstrom": 1.422}
{"bond": "S2-N4", "length_angstrom": 1.655}
{"bond": "N4-C5", "length_angstrom": 1.391}
{"bond": "C5:N6", "length_angstrom": 1.304}
{"bond": "N6:N7", "length_angstrom": 1.389}
{"bond": "N7:C8", "length_angstrom": 1.303}
{"bond": "C8:N9", "length_angstrom": 1.365}
{"bond": "S2-C10", "length_angstrom": 1.782}
{"bond": "C10-C11", "length_angstrom": 1.527}
{"bond": "C11-C12", "length_angstrom": 1.527}
{"bond": "C12-C13", "length_angstrom": 1.524}
{"bond": "C13-C14", "length_angstrom": 1.535}
{"bond": "C14-C15", "length_angstrom": 1.499}
{"bond": "C15=N16", "length_angstrom": 1.272}
{"bond": "N16-O17", "length_angstrom": 1.401}
{"bond": "C14-C18", "length_angstrom": 1.531}
{"bond": "N9:C5", "length_angstrom": 1.354}
{"bond": "C18-C10", "length_angstrom": 1.528}
{"bond": "N4-H19", "length_angstrom": 1.010}
{"bond": "C8-H20", "length_angstrom": 1.075}
{"bond": "N9-H21", "length_angstrom": 1.007}
{"bond": "C10-H22", "length_angstrom": 1.093}
{"bond": "C11-H23", "length_angstrom": 1.089}
{"bond": "C11-H24", "length_angstrom": 1.094}
{"bond": "C12-H25", "length_angstrom": 1.090}
{"bond": "C12-H26", "length_angstrom": 1.093}
{"bond": "C13-H27", "length_angstrom": 1.091}
{"bond": "C13-H28", "length_angstrom": 1.092}
{"bond": "C14-H29", "length_angstrom": 1.094}
{"bond": "C15-H30", "length_angstrom": 1.089}
{"bond": "O17-H31", "length_angstrom": 0.960}
{"bond": "C18-H32", "length_angstrom": 1.094}
{"bond": "C18-H33", "length_angstrom": 1.089}

{"angle": "O1-S2-O3", "value_degrees": 121.6}
{"angle": "O1-S2-N4", "value_degrees": 105.3}
{"angle": "O1-S2-C10", "value_degrees": 108.2}
{"angle": "O3-S2-N4", "value_degrees": 105.1}
{"angle": "O3-S2-C10", "value_degrees": 108.4}
{"angle": "N4-S2-C10", "value_degrees": 107.3}
{"angle": "S2-N4-C5", "value_degrees": 121.9}
{"angle": "N4-C5-N6", "value_degrees": 125.0}
{"angle": "N4-C5-N9", "value_degrees": 123.3}
{"angle": "N6-C5-N9", "value_degrees": 111.7}
{"angle": "C5-N6-N7", "value_degrees": 106.4}
{"angle": "N6-N7-C8", "value_degrees": 107.2}
{"angle": "N7-C8-N9", "value_degrees": 110.8}
{"angle": "C8-N9-C5", "value_degrees": 103.9}

### O=S(=O)(Nc1nnc[nH]1)[C@@H]1CCC[C@H](/C=N\O)C1

{"bond": "O1=S2", "length_angstrom": 1.432}
{"bond": "S2=O3", "length_angstrom": 1.423}
{"bond": "S2-N4", "length_angstrom": 1.654}
{"bond": "N4-C5", "length_angstrom": 1.392}
{"bond": "C5:N6", "length_angstrom": 1.303}
{"bond": "N6:N7", "length_angstrom": 1.388}
{"bond": "N7:C8", "length_angstrom": 1.304}
{"bond": "C8:N9", "length_angstrom": 1.365}
{"bond": "S2-C10", "length_angstrom": 1.784}
{"bond": "C10-C11", "length_angstrom": 1.529}
{"bond": "C11-C12", "length_angstrom": 1.527}
{"bond": "C12-C13", "length_angstrom": 1.525}
{"bond": "C13-C14", "length_angstrom": 1.525}
{"bond": "C14-C15", "length_angstrom": 1.500}
{"bond": "C15=N16", "length_angstrom": 1.278}
{"bond": "N16-O17", "length_angstrom": 1.400}
{"bond": "C14-C18", "length_angstrom": 1.535}
{"bond": "N9:C5", "length_angstrom": 1.354}
{"bond": "C18-C10", "length_angstrom": 1.524}
{"bond": "N4-H19", "length_angstrom": 1.011}
{"bond": "C8-H20", "length_angstrom": 1.075}
{"bond": "N9-H21", "length_angstrom": 1.007}
{"bond": "C10-H22", "length_angstrom": 1.094}
{"bond": "C11-H23", "length_angstrom": 1.089}
{"bond": "C11-H24", "length_angstrom": 1.093}
{"bond": "C12-H25", "length_angstrom": 1.094}
{"bond": "C12-H26", "length_angstrom": 1.090}
{"bond": "C13-H27", "length_angstrom": 1.095}
{"bond": "C13-H28", "length_angstrom": 1.091}
{"bond": "C14-H29", "length_angstrom": 1.094}
{"bond": "C15-H30", "length_angstrom": 1.084}
{"bond": "O17-H31", "length_angstrom": 0.960}
{"bond": "C18-H32", "length_angstrom": 1.093}
{"bond": "C18-H33", "length_angstrom": 1.087}

{"angle": "O1-S2-O3", "value_degrees": 121.6}
{"angle": "O1-S2-N4", "value_degrees": 105.5}
{"angle": "O1-S2-C10", "value_degrees": 108.4}
{"angle": "O3-S2-N4", "value_degrees": 105.2}
{"angle": "O3-S2-C10", "value_degrees": 108.4}
{"angle": "N4-S2-C10", "value_degrees": 106.7}
{"angle": "S2-N4-C5", "value_degrees": 122.0}
{"angle": "N4-C5-N6", "value_degrees": 124.9}
{"angle": "N4-C5-N9", "value_degrees": 123.4}
{"angle": "N6-C5-N9", "value_degrees": 111.7}
{"angle": "C5-N6-N7", "value_degrees": 106.4}
{"angle": "N6-N7-C8", "value_degrees": 107.2}
{"angle": "N7-C8-N9", "value_degrees": 110.8}
{"angle": "C8-N9-C5", "value_degrees": 103.9}

### O=S(=O)(Nc1nnc[nH]1)c1ncc[nH]1

{"bond": "O1=S2", "length_angstrom": 1.426}
{"bond": "S2=O3", "length_angstrom": 1.418}
{"bond": "S2-N4", "length_angstrom": 1.639}
{"bond": "N4-C5", "length_angstrom": 1.398}
{"bond": "C5:N6", "length_angstrom": 1.301}
{"bond": "N6:N7", "length_angstrom": 1.387}
{"bond": "N7:C8", "length_angstrom": 1.304}
{"bond": "C8:N9", "length_angstrom": 1.364}
{"bond": "S2-C10", "length_angstrom": 1.753}
{"bond": "C10:N11", "length_angstrom": 1.313}
{"bond": "N11:C12", "length_angstrom": 1.374}
{"bond": "C12:C13", "length_angstrom": 1.370}
{"bond": "C13:N14", "length_angstrom": 1.369}
{"bond": "N9:C5", "length_angstrom": 1.353}
{"bond": "N14:C10", "length_angstrom": 1.350}
{"bond": "N4-H15", "length_angstrom": 1.010}
{"bond": "C8-H16", "length_angstrom": 1.075}
{"bond": "N9-H17", "length_angstrom": 1.017}
{"bond": "C12-H18", "length_angstrom": 1.075}
{"bond": "C13-H19", "length_angstrom": 1.074}
{"bond": "N14-H20", "length_angstrom": 1.006}

{"angle": "O1-S2-O3", "value_degrees": 123.1}
{"angle": "O1-S2-N4", "value_degrees": 106.2}
{"angle": "O1-S2-C10", "value_degrees": 105.8}
{"angle": "O3-S2-N4", "value_degrees": 110.3}
{"angle": "O3-S2-C10", "value_degrees": 107.4}
{"angle": "N4-S2-C10", "value_degrees": 102.1}
{"angle": "S2-N4-C5", "value_degrees": 121.2}
{"angle": "N4-C5-N6", "value_degrees": 124.8}
{"angle": "N4-C5-N9", "value_degrees": 122.9}
{"angle": "N6-C5-N9", "value_degrees": 112.2}
{"angle": "C5-N6-N7", "value_degrees": 106.1}
{"angle": "N6-N7-C8", "value_degrees": 107.1}
{"angle": "N7-C8-N9", "value_degrees": 111.0}
{"angle": "C8-N9-C5", "value_degrees": 103.4}

### O=S(=O)(Nc1nncc2cocc12)c1nncc2ccccc12

{"bond": "O1=S2", "length_angstrom": 1.426}
{"bond": "S2=O3", "length_angstrom": 1.424}
{"bond": "S2-N4", "length_angstrom": 1.624}
{"bond": "N4-C5", "length_angstrom": 1.406}
{"bond": "C5:N6", "length_angstrom": 1.300}
{"bond": "N6:N7", "length_angstrom": 1.381}
{"bond": "N7:C8", "length_angstrom": 1.298}
{"bond": "C8:C9", "length_angstrom": 1.424}
{"bond": "C9:C10", "length_angstrom": 1.364}
{"bond": "C10:O11", "length_angstrom": 1.352}
{"bond": "O11:C12", "length_angstrom": 1.352}
{"bond": "C12:C13", "length_angstrom": 1.370}
{"bond": "S2-C14", "length_angstrom": 1.787}
{"bond": "C14:N15", "length_angstrom": 1.301}
{"bond": "N15:N16", "length_angstrom": 1.367}
{"bond": "N16:C17", "length_angstrom": 1.307}
{"bond": "C17:C18", "length_angstrom": 1.421}
{"bond": "C18:C19", "length_angstrom": 1.409}
{"bond": "C19:C20", "length_angstrom": 1.373}
{"bond": "C20:C21", "length_angstrom": 1.410}
{"bond": "C21:C22", "length_angstrom": 1.375}
{"bond": "C22:C23", "length_angstrom": 1.411}
{"bond": "C13:C5", "length_angstrom": 1.432}
{"bond": "C23:C14", "length_angstrom": 1.427}
{"bond": "C13:C9", "length_angstrom": 1.434}
{"bond": "C23:C18", "length_angstrom": 1.405}
{"bond": "N4-H24", "length_angstrom": 1.014}
{"bond": "C8-H25", "length_angstrom": 1.082}
{"bond": "C10-H26", "length_angstrom": 1.073}
{"bond": "C12-H27", "length_angstrom": 1.071}
{"bond": "C17-H28", "length_angstrom": 1.083}
{"bond": "C19-H29", "length_angstrom": 1.081}
{"bond": "C20-H30", "length_angstrom": 1.080}
{"bond": "C21-H31", "length_angstrom": 1.080}
{"bond": "C22-H32", "length_angstrom": 1.080}

{"angle": "O1-S2-O3", "value_degrees": 120.5}
{"angle": "O1-S2-N4", "value_degrees": 109.6}
{"angle": "O1-S2-C14", "value_degrees": 106.2}
{"angle": "O3-S2-N4", "value_degrees": 105.5}
{"angle": "O3-S2-C14", "value_degrees": 107.7}
{"angle": "N4-S2-C14", "value_degrees": 106.5}
{"angle": "S2-N4-C5", "value_degrees": 129.0}
{"angle": "N4-C5-N6", "value_degrees": 112.0}
{"angle": "N4-C5-C13", "value_degrees": 125.2}
{"angle": "N6-C5-C13", "value_degrees": 122.8}
{"angle": "C5-N6-N7", "value_degrees": 121.8}
{"angle": "N6-N7-C8", "value_degrees": 119.9}
{"angle": "N7-C8-C9", "value_degrees": 122.2}
{"angle": "C8-C9-C10", "value_degrees": 135.0}